Bond lengths and angles (computed, isolated molecules, atoms numbered as in the SMILES, hydrogens last):

**CS[C@@H](CO)[C@@H]1C[C@H](Cl)C[C@H]1CN**

bond: length (Å)
C1-S2: 1.802
S2-C3: 1.820
C3-C4: 1.529
C4-O5: 1.409
C3-C6: 1.529
C6-C7: 1.539
C7-C8: 1.518
C8-Cl9: 1.786
C8-C10: 1.520
C10-C11: 1.536
C11-C12: 1.525
C12-N13: 1.468
C11-C6: 1.557
C1-H14: 1.087
C1-H15: 1.088
C1-H16: 1.087
C3-H17: 1.094
C4-H18: 1.095
C4-H19: 1.089
O5-H20: 0.971
C6-H21: 1.092
C7-H22: 1.091
C7-H23: 1.088
C8-H24: 1.089
C10-H25: 1.090
C10-H26: 1.090
C11-H27: 1.093
C12-H28: 1.095
C12-H29: 1.092
N13-H30: 1.012
N13-H31: 1.013

angle: value (degrees)
C1-S2-C3: 99.8
S2-C3-C4: 109.4
S2-C3-C6: 110.8
C4-C3-C6: 112.7
C3-C4-O5: 112.8
C3-C6-C7: 113.0
C3-C6-C11: 115.3
C7-C6-C11: 106.0
C6-C7-C8: 103.8
C7-C8-Cl9: 113.0
C7-C8-C10: 103.3
Cl9-C8-C10: 112.9
C8-C10-C11: 103.1
C10-C11-C12: 110.9

**CS[C@@H](CO)[C@H]1C[C@@H](Cl)C[C@@H]1CN**

bond: length (Å)
C1-S2: 1.802
S2-C3: 1.824
C3-C4: 1.525
C4-O5: 1.412
C3-C6: 1.534
C6-C7: 1.547
C7-C8: 1.520
C8-Cl9: 1.807
C8-C10: 1.516
C10-C11: 1.533
C11-C12: 1.527
C12-N13: 1.458
C11-C6: 1.554
C1-H14: 1.087
C1-H15: 1.088
C1-H16: 1.087
C3-H17: 1.094
C4-H18: 1.090
C4-H19: 1.094
O5-H20: 0.965
C6-H21: 1.093
C7-H22: 1.092
C7-H23: 1.087
C8-H24: 1.085
C10-H25: 1.096
C10-H26: 1.088
C11-H27: 1.094
C12-H28: 1.094
C12-H29: 1.090
N13-H30: 1.011
N13-H31: 1.012

angle: value (degrees)
C1-S2-C3: 100.3
S2-C3-C4: 109.6
S2-C3-C6: 108.0
C4-C3-C6: 113.4
C3-C4-O5: 112.6
C3-C6-C7: 112.9
C3-C6-C11: 112.4
C7-C6-C11: 105.7
C6-C7-C8: 105.7
C7-C8-Cl9: 110.4
C7-C8-C10: 103.5
Cl9-C8-C10: 109.7
C8-C10-C11: 104.3
C10-C11-C12: 113.1

**CS[C@@H](COC(C)(C)C)c1ccncc1**

bond: length (Å)
C1-S2: 1.800
S2-C3: 1.814
C3-C4: 1.524
C4-O5: 1.408
O5-C6: 1.437
C6-C7: 1.524
C6-C8: 1.522
C6-C9: 1.518
C3-C10: 1.505
C10:C11: 1.389
C11:C12: 1.391
C12:N13: 1.334
N13:C14: 1.338
C14:C15: 1.388
C15:C10: 1.393
C1-H16: 1.088
C1-H17: 1.087
C1-H18: 1.088
C3-H19: 1.092
C4-H20: 1.094
C4-H21: 1.094
C7-H22: 1.090
C7-H23: 1.089
C7-H24: 1.090
C8-H25: 1.090
C8-H26: 1.090
C8-H27: 1.090
C9-H28: 1.089
C9-H29: 1.089
C9-H30: 1.089
C11-H31: 1.082
C12-H32: 1.083
C14-H33: 1.083
C15-H34: 1.082

angle: value (degrees)
C1-S2-C3: 99.2
S2-C3-C4: 107.1
S2-C3-C10: 113.4
C4-C3-C10: 110.8
C3-C4-O5: 106.7
C4-O5-C6: 116.6
O5-C6-C7: 110.4
O5-C6-C8: 110.8
O5-C6-C9: 103.6
C7-C6-C8: 111.2
C7-C6-C9: 110.0
C8-C6-C9: 110.5
C3-C10-C11: 120.8
C3-C10-C15: 121.8

**CS/C(Cl)=C/COc1ccncc1NO**

bond: length (Å)
C1-S2: 1.804
S2-C3: 1.749
C3-Cl4: 1.744
C3=C5: 1.336
C5-C6: 1.494
C6-O7: 1.426
O7-C8: 1.361
C8:C9: 1.385
C9:C10: 1.394
C10:N11: 1.329
N11:C12: 1.339
C12:C13: 1.387
C13-N14: 1.408
N14-O15: 1.424
C13:C8: 1.400
C1-H16: 1.086
C1-H17: 1.087
C1-H18: 1.087
C5-H19: 1.083
C6-H20: 1.089
C6-H21: 1.089
C9-H22: 1.079
C10-H23: 1.082
C12-H24: 1.080
N14-H25: 1.012
O15-H26: 0.960

angle: value (degrees)
C1-S2-C3: 100.4
S2-C3-Cl4: 116.8
S2-C3-C5: 122.1
Cl4-C3-C5: 121.0
C3-C5-C6: 126.6
C5-C6-O7: 110.9
C6-O7-C8: 117.4
O7-C8-C9: 126.1
O7-C8-C13: 115.2
C9-C8-C13: 118.8
C8-C9-C10: 118.1
C9-C10-N11: 124.1
C10-N11-C12: 117.1
N11-C12-C13: 123.8